Computed conformers (isolated molecules, atoms numbered as in the SMILES, hydrogens last, ±0.4 kJ/mol)

**CCC(=O)/C=C(\O)F**

conformer,shape,energy above the lowest (kJ/mol)
1,C1-C2-C3-O4 0°; C2-C3-C5-C6 -180°; C5-C6-O7-H15 0°; hydrogen bond O7-H···O4 1.56 Å,0.00
2,C1-C2-C3-O4 13°; C2-C3-C5-C6 -179°; C5-C6-O7-H15 0°; hydrogen bond O7-H···O4 1.56 Å,0.30
3,C1-C2-C3-O4 -63°; C2-C3-C5-C6 -178°; C5-C6-O7-H15 0°; hydrogen bond O7-H···O4 1.49 Å,2.16

**CCC(=O)/C=C(/O)Oc1ccccc1**

conformer,shape,energy above the lowest (kJ/mol)
1,C1-C2-C3-O4 -2°; C2-C3-C5-C6 2°; C5-C6-O7-H21 -168°; C5-C6-O8-C9 -112°; C6-O8-C9-C10 -166°,0.00
2,C1-C2-C3-O4 -2°; C2-C3-C5-C6 1°; C5-C6-O7-H21 6°; C5-C6-O8-C9 -130°; C6-O8-C9-C10 36°,0.20
3,C1-C2-C3-O4 2°; C2-C3-C5-C6 -3°; C5-C6-O7-H21 -6°; C5-C6-O8-C9 127°; C6-O8-C9-C10 -30°,0.21
4,C1-C2-C3-O4 94°; C2-C3-C5-C6 2°; C5-C6-O7-H21 6°; C5-C6-O8-C9 -132°; C6-O8-C9-C10 36°,3.56

**CCC(=O)/C=C(/O)P(C)C**

conformer,shape,energy above the lowest (kJ/mol)
1,C1-C2-C3-O4 -99°; C2-C3-C5-C6 174°; C5-C6-O7-H17 -177°; C5-C6-P8-C9 77°,0.00
2,C1-C2-C3-O4 -64°; C2-C3-C5-C6 -169°; C5-C6-O7-H17 177°; C5-C6-P8-C9 -179°,0.71
3,C1-C2-C3-O4 4°; C2-C3-C5-C6 -178°; C5-C6-O7-H17 -179°; C5-C6-P8-C9 -55°,3.38
4,C1-C2-C3-O4 -102°; C2-C3-C5-C6 -176°; C5-C6-O7-H17 -179°; C5-C6-P8-C9 -55°,7.17
5,C1-C2-C3-O4 -1°; C2-C3-C5-C6 4°; C5-C6-O7-H17 0°; C5-C6-P8-C9 -131°,8.36

**CCC(=O)/C=C(\O)P(C)C**

conformer,shape,energy above the lowest (kJ/mol)
1,C1-C2-C3-O4 0°; C2-C3-C5-C6 180°; C5-C6-O7-H17 0°; C5-C6-P8-C9 -133°; hydrogen bond O7-H···O4 1.67 Å,0.00
2,C1-C2-C3-O4 -106°; C2-C3-C5-C6 -179°; C5-C6-O7-H17 0°; C5-C6-P8-C9 125°; hydrogen bond O7-H···O4 1.66 Å,3.20
3,C1-C2-C3-O4 -68°; C2-C3-C5-C6 -178°; C5-C6-O7-H17 0°; C5-C6-P8-C9 -129°; hydrogen bond O7-H···O4 1.65 Å,3.73

**CCC(=O)/C=C(/O)[Si](C)(C)C**

conformer,shape,energy above the lowest (kJ/mol)
1,C1-C2-C3-O4 1°; C2-C3-C5-C6 180°; C5-C6-O7-H18 180°; C5-C6-Si8-C9 -67°,0.00
2,C1-C2-C3-O4 0°; C2-C3-C5-C6 -180°; C5-C6-O7-H18 0°; C5-C6-Si8-C9 -64°,3.48
3,C1-C2-C3-O4 -103°; C2-C3-C5-C6 -177°; C5-C6-O7-H18 -180°; C5-C6-Si8-C9 65°,3.72
4,C1-C2-C3-O4 -99°; C2-C3-C5-C6 -177°; C5-C6-O7-H18 0°; C5-C6-Si8-C9 63°,7.56

**CCC(=O)/C=C(\O)[Si](C)(C)C**

conformer,shape,energy above the lowest (kJ/mol)
1,C1-C2-C3-O4 -1°; C2-C3-C5-C6 180°; C5-C6-O7-H18 0°; C5-C6-Si8-C9 -120°; hydrogen bond O7-H···O4 1.68 Å,0.00
2,C1-C2-C3-O4 -86°; C2-C3-C5-C6 -178°; C5-C6-O7-H18 0°; C5-C6-Si8-C9 119°; hydrogen bond O7-H···O4 1.66 Å,3.21